Conformers of COCCC(=O)/C=C(/O)CO, computed (gas phase, atoms numbered as in the SMILES, hydrogens last, from a machine-learned potential, ±0.4 kJ/mol)

conformer,shape,energy above the lowest (kJ/mol)
1,C1-O2-C3-C4 172°; O2-C3-C4-C5 -72°; C3-C4-C5-O6 -32°; C4-C5-C7-C8 178°; C7-C8-O9-H20 -180°; hydrogen bond O9-H···O11 1.85 Å,0.00
2,C1-O2-C3-C4 176°; O2-C3-C4-C5 -69°; C3-C4-C5-O6 -43°; C4-C5-C7-C8 -178°; C7-C8-O9-H20 -179°; hydrogen bond O9-H···O11 1.87 Å,0.14
3,C1-O2-C3-C4 -180°; O2-C3-C4-C5 -180°; C3-C4-C5-O6 0°; C4-C5-C7-C8 -171°; C7-C8-O9-H20 0°; hydrogen bond O11-H···O6 1.91 Å,4.24
4,C1-O2-C3-C4 65°; O2-C3-C4-C5 49°; C3-C4-C5-O6 -110°; C4-C5-C7-C8 -176°; C7-C8-O9-H20 -179°; hydrogen bond O9-H···O11 1.85 Å,5.02
5,C1-O2-C3-C4 77°; O2-C3-C4-C5 175°; C3-C4-C5-O6 4°; C4-C5-C7-C8 179°; C7-C8-O9-H20 179°; hydrogen bond O9-H···O11 1.85 Å,5.77